Geometry (calculated, isolated molecules, Å, at the energy minimum):

COC(CN)(CC(C)=O)OC, C7H15NO3

Rotational constants (GHz): 1.464, 0.956, 0.680

26
COC(CN)(CC(C)=O)OC C7H15NO3
H 0.0101 2.0560 0.2603
O 2.4353 1.6336 -0.2534
H -0.5912 1.3874 -1.2620
H 1.4627 -0.5006 -2.2252
C -0.3088 -0.0410 0.3129
C 0.6956 -0.4110 1.4037
H 1.3395 0.3488 3.1756
H 1.6052 -0.7471 0.8970
H 1.5381 1.3624 1.9230
C 1.5354 1.1809 -0.9330
H -1.7002 -0.5770 2.6810
H 2.8550 0.5828 -2.5024
H -1.0204 -0.4805 -2.3512
H 0.3026 -1.2720 1.9407
C -1.2906 -1.1795 -1.5565
O -0.3305 -1.1910 -0.5147
C 1.7970 0.5367 -2.2654
H -2.0288 -1.6947 1.3287
H -1.3039 -2.1853 -1.9659
C 0.1062 1.2299 -0.4400
H -3.2066 -0.4367 1.7565
H 1.2161 1.0373 -3.0407
H -2.2806 -0.9230 -1.1825
C -2.1486 -0.6726 1.6919
N 0.9006 0.6898 2.3321
O -1.5893 0.2664 0.7894

C=CCOC(=O)OC[S@](C)=O, C6H10O4S

Rotational constants (GHz): 3.260, 0.369, 0.354

21
C=CCOC(=O)OC[S@](C)=O C6H10O4S
C 0.2353 3.6810 0.8878
H -0.5088 4.2652 0.3489
C 0.1438 -2.3177 0.8502
O 1.6609 3.9440 -1.3210
C -1.1330 -4.2849 0.0575
H 0.4807 1.4423 -1.9723
O -0.4927 0.9514 -0.1970
O 1.0452 -0.5427 -0.9305
H -1.4921 -4.9348 -0.7265
H -0.2296 2.9078 1.4967
C -0.3904 -3.2145 -0.2148
H 1.2283 -2.2429 0.8011
H -0.1621 -2.6562 1.8354
H 0.8495 4.3310 1.5050
C 0.1449 -0.2350 -0.1989
H -0.7909 2.5728 -1.3869
O -0.4085 -0.9834 0.7435
C 0.0226 1.9091 -1.1049
H -0.1300 -2.9634 -1.2348
S 1.3230 2.9118 -0.3139
H -1.3960 -4.5409 1.0754

CS[C@H]1CCCC[C@H]1c1ccccc1, C13H18S

Rotational constants (GHz): 1.064, 0.448, 0.386

32
CS[C@H]1CCCC[C@H]1c1ccccc1 C13H18S
C -0.3802 0.2643 1.2964
H -0.9488 0.0597 3.3638
H 1.2566 -3.2896 1.8112
H -0.4280 1.3552 1.3093
C 0.7704 -0.1792 0.3666
C 0.6293 0.4100 -1.0151
H 0.7859 0.2155 3.0868
H 2.1131 -1.8034 2.1836
H -0.6141 -0.2238 -4.1117
C 1.0607 1.7187 -1.2421
H 0.2352 -2.0993 3.7623
C 1.1644 -2.2028 1.8118
H 1.5367 2.2646 -0.4360
S -2.0228 -0.2908 0.7252
C 0.0304 -0.2813 -2.0682
H 1.6801 0.2508 0.8056
H 0.1486 2.1012 -4.4830
H -0.3183 -1.2928 -1.9203
H -2.5978 2.0355 0.4585
C -0.1313 -0.2519 2.7139
C 0.0376 -1.7670 2.7424
H -0.8972 -2.2413 2.4306
C 0.2821 1.6328 -3.5184
H 1.7483 -1.9893 -0.2646
C -0.1438 0.3264 -3.3085
H -3.5749 0.9463 -0.5384
H -1.9272 1.3565 -1.0498
C 0.8909 2.3291 -2.4790
C 0.9266 -1.6983 0.3919
H 1.2360 3.3420 -2.6325
H 0.0185 -2.1617 -0.0005
C -2.5668 1.1638 -0.1920

CS[C@H]1CCCC[C@@H]1c1ccccc1, C13H18S

Rotational constants (GHz): 0.948, 0.471, 0.366

32
CS[C@H]1CCCC[C@@H]1c1ccccc1 C13H18S
H -1.1734 -2.0148 -3.2840
C 0.0327 2.5044 1.5217
H 1.2994 -1.2380 4.5640
C -0.6927 1.2784 -2.3302
H 1.3101 -0.1834 -1.1598
H 0.4174 3.4471 1.9054
H -1.0077 -1.3915 3.6760
C 0.6122 -0.6116 0.7905
H -1.2671 2.1994 -2.4274
C -0.4182 1.0134 -0.8499
H 0.3235 -1.0991 -3.3420
H -1.0506 2.4995 1.6278
H 2.7222 -0.2883 0.6361
C 0.3430 -0.3105 -0.6617
H -1.4454 -0.9884 1.2930
C -1.4152 0.1140 -2.9978
H -2.4085 0.0010 -2.5528
H 0.2645 1.4469 -2.8350
H -1.5653 0.3342 -4.0556
C 1.1093 -1.0687 3.5138
H -1.3682 0.9682 -0.3073
S 0.4945 2.4564 -0.2209
H 0.4663 1.6831 2.0851
C -0.4301 -0.9295 1.6642
H 0.1886 -2.3795 -1.2189
C 1.9068 -0.5415 1.3010
H -1.3547 -1.6326 -0.8538
H 3.1678 -0.6997 3.0288
C -0.3942 -1.4660 -1.3499
C -0.1866 -1.1539 3.0139
C 2.1568 -0.7663 2.6514
C -0.6372 -1.1830 -2.8255